# Computed acidities of OCC1CCC(F)C1 (gas phase, 298.15 K, from a machine-learned potential, ±0.5 kcal/mol)

ion formed       atom  deprotonation enthalpy (kcal/mol)
[O-]CC1CCC(F)C1  O     369.2